## Tautomers, calculated (gas phase, 298.15 K, from a machine-learned potential, ±0.016 eV)

tautomer A: tautomer B; ΔH (A to B) (eV); ΔG (A to B) (eV)
- C=CCCNC(C)=O: C=CCCNC(=C)O; 1.108; 1.135
- C=CCCNC(C)=O: C=CCCN=C(C)O; 0.597; 0.599
- CC(CC(N)=O)N(C)C: CC(C=C(N)O)N(C)C; 0.804; 0.826
- CC(CC(N)=O)N(C)C: CC(CC(=N)O)N(C)C; 0.562; 0.566
- O=C(O)c1cocc1O: O=C(O)C1=COCC1=O; -0.042; -0.047
- C=Cc1cnc(C)nc1: C=CC1=CNC(=C)N=C1; 0.992; 1.022
- CC(=O)NCO: CC(O)=NCO; 0.589; 0.617
- CC(=O)NCO: C=C(O)NCO; 1.129; 1.146
- Nc1cnccc1S: NC1C=NC=CC1=S; 1.342; 1.327
- Nc1cnccc1S: Nc1c[nH]ccc1=S; 0.147; 0.167
- COCC(=O)N=[N+]=[N-]: COC=C(O)N=[N+]=[N-]; 0.755; 0.744
- O=C(O)CO: OC=C(O)O; 1.138; 1.117
- O=C(O)CO: O=CC(O)O; 0.816; 0.807
- [N-]=[N+]=CCCC[N+](=O)[O-]: [N-]=[N+]=CCCC=[N+]([O-])O; 0.512; 0.492
- NNc1nc(CO)ns1: NN=c1nc(CO)[nH]s1; 0.595; 0.557
- NNc1nc(CO)ns1: NN=c1[nH]c(CO)ns1; 0.335; 0.294
- N#CC(N)C(=O)OCF: N#CC(=N)C(O)OCF; 0.699; 0.711
- N#CC(N)C(=O)OCF: N#CC(N)=C(O)OCF; 0.691; 0.688
- CC=CC(=O)CC#N: C=CCC(O)=CC#N; 0.300; 0.316
- CC=CC(=O)CC#N: CC=CC(O)=CC#N; 0.164; 0.183
- CC=CC(=O)CC#N: C=CCC(=O)CC#N; 0.171; 0.170
- CC=CC(=O)CC#N: C=CC=C(O)CC#N; 0.391; 0.401